Calculated positions (Å) and forces (eV/Å, ±0.009), distorted molecules. Atoms in the order of the SMILES, hydrogens last

CP(C)[C@@H]1C=C[C@H](c2ccncc2)C=C1

Energy above the relaxed shape: 9.654 eV

31
positions, forces
C 1.049 -0.893 3.511 -4.449 -4.064 -2.371
P 1.470 -0.222 1.824 0.661 -1.298 0.457
C 3.183 -0.986 1.778 -4.764 -4.377 -4.396
C 0.707 -1.605 0.693 -8.985 5.514 9.417
C 0.982 -1.552 -0.527 0.905 4.136 -13.843
C 0.283 -0.853 -1.567 0.064 -3.900 1.610
C -1.176 -0.655 -1.418 5.965 7.328 -6.216
C -1.266 1.034 -1.665 -2.705 -3.009 -2.062
C -0.645 1.965 -0.916 2.271 -13.964 2.599
C -0.806 3.113 -1.016 -2.884 20.054 -4.465
N -1.661 3.726 -2.087 0.401 -0.107 0.940
C -2.341 2.936 -2.925 5.838 -3.432 7.022
C -2.072 1.519 -2.651 -2.188 -1.199 -3.256
C -1.656 -0.993 -0.292 -5.258 -1.950 14.501
C -0.913 -1.464 0.846 -0.792 1.345 -1.918
H 1.190 -2.125 3.612 -0.373 3.209 -0.372
H 1.593 -0.454 4.216 2.574 1.815 2.826
H -0.063 -0.633 3.791 1.976 -0.669 -0.658
H 3.142 -2.172 1.933 -0.234 2.356 -0.498
H 3.542 -0.802 0.773 0.407 -0.050 -0.133
H 3.820 -0.709 2.431 4.259 2.593 4.566
H 0.936 -2.408 1.137 2.200 -6.175 3.543
H 1.978 -1.650 -0.696 3.011 -0.900 -1.344
H 0.478 -0.924 -2.618 1.409 0.231 -0.210
H -1.834 -0.939 -2.114 -1.670 -1.348 -3.734
H -0.059 1.624 -0.175 2.372 -1.289 2.609
H -0.191 3.981 -0.540 -1.436 -1.934 -0.466
H -2.838 3.334 -3.669 -2.654 1.720 -3.573
H -2.523 0.761 -3.377 0.383 0.979 1.084
H -2.828 -0.584 -0.076 3.025 -1.728 -0.411
H -1.424 -1.622 1.837 0.673 0.111 -1.249

C=CC[C@H]1CC[C@H](C#CC)C1

Energy above the relaxed shape: 2.461 eV

27
positions, forces
C -1.666 -1.222 -3.342 0.445 -1.942 -1.430
C -1.858 -0.692 -2.167 -2.370 2.526 0.480
C -1.808 -1.281 -0.833 6.765 -2.380 -1.889
C -0.704 -0.525 0.011 1.534 -4.269 -2.378
C -0.488 -1.182 1.354 -0.132 1.824 0.826
C 1.003 -1.084 1.667 2.205 -0.009 2.296
C 1.625 -0.146 0.558 0.673 -5.120 -1.017
C 1.517 1.177 0.905 -1.015 10.618 1.588
C 1.379 2.464 1.121 1.102 -8.707 -1.263
C 1.313 3.839 1.488 0.330 1.594 1.620
C 0.785 -0.626 -0.665 -3.375 6.858 2.882
H -1.910 -0.714 -4.284 0.410 -0.205 0.566
H -1.337 -2.278 -3.364 -0.148 0.635 -0.386
H -2.287 0.323 -2.190 0.360 -0.156 0.131
H -2.636 -1.336 -0.292 -3.942 -0.001 1.902
H -1.419 -2.406 -1.023 -0.821 2.158 0.778
H -0.983 0.458 0.062 -0.481 2.560 0.343
H -0.849 -2.179 1.381 -0.249 -0.934 -0.042
H -1.073 -0.588 2.058 0.042 -0.325 0.392
H 1.273 -0.567 2.735 -0.801 -1.586 -2.383
H 1.501 -2.141 1.626 -0.750 1.952 0.115
H 2.683 -0.454 0.346 -0.634 0.446 0.472
H 2.118 4.151 2.235 -0.758 -0.625 -1.012
H 0.363 4.029 2.055 0.635 0.191 -0.959
H 1.466 4.454 0.590 -0.503 0.111 0.468
H 0.822 0.126 -1.441 0.284 -0.376 -0.573
H 0.990 -1.548 -0.905 1.195 -4.837 -1.525

N#Cc1ccc(C2=CC2)cc1

Energy above the relaxed shape: 3.924 eV

18
positions, forces
N 1.808 -2.110 4.146 -1.326 2.513 -3.148
C 1.403 -1.500 3.188 1.967 -4.135 4.499
C 0.867 -1.080 1.985 -0.068 3.187 -2.243
C 0.760 0.421 1.876 -3.331 -6.379 -5.525
C 0.065 0.859 0.761 2.846 1.750 1.595
C -0.141 -0.020 -0.292 -4.732 15.470 -2.817
C -0.838 0.638 -1.468 -1.048 -1.234 -5.585
C -1.325 0.572 -2.865 2.540 -2.406 6.204
C -1.241 1.840 -2.279 0.755 5.704 1.285
C 0.024 -1.191 -0.260 2.305 -17.539 -0.393
C 0.585 -1.895 0.867 -0.643 4.537 1.102
H 1.016 0.969 2.617 1.744 3.632 4.807
H 0.050 1.936 0.557 -0.547 -0.461 0.205
H -1.582 -0.104 -3.608 -0.358 -0.645 -1.313
H -2.163 2.395 -1.998 0.378 -0.354 -0.069
H -0.463 2.701 -2.603 -1.262 -2.047 0.410
H -0.288 -1.852 -1.135 0.571 0.986 1.156
H 0.734 -2.898 0.952 0.211 -2.581 -0.172

C/N=N/COC

Energy above the relaxed shape: 0.360 eV

14
positions, forces
C -1.563 2.123 0.617 0.047 -0.009 -0.001
N -0.437 1.273 0.995 -0.014 0.011 -0.006
N -0.254 0.343 0.199 0.006 0.000 0.017
C 0.879 -0.506 0.603 -0.012 -0.013 -0.034
O 1.615 -0.885 -0.512 0.114 0.147 0.030
C 0.938 -1.829 -1.322 1.004 4.882 -3.169
H -2.258 2.150 1.453 -0.017 -0.005 0.018
H -1.179 3.131 0.472 -0.010 0.002 0.000
H -2.051 1.760 -0.285 -0.009 0.006 -0.012
H 0.448 -1.378 1.111 -0.016 0.006 0.028
H 1.535 0.040 1.276 -0.002 -0.010 0.002
H 0.000 -1.423 -1.701 0.043 0.080 -0.086
H 1.596 -2.063 -2.153 0.013 0.091 -0.063
H 0.755 -2.632 -0.824 -1.147 -5.188 3.274